## Conformers, computed (isolated molecules, atoms numbered as in the SMILES, hydrogens last, ±0.4 kJ/mol)

### O=Cc1ccccc1C(F)F

conformer: shape | relative energy (kJ/mol)
1: O1-C2-C3-C4 176°; C7-C8-C9-F10 -14° | 0.00
2: O1-C2-C3-C4 -2°; C7-C8-C9-F10 -2° | 4.64
3: O1-C2-C3-C4 180°; C7-C8-C9-F10 120° | 17.86

### O=Cc1ccccc1CCO

1: O1-C2-C3-C4 -167°; C7-C8-C9-C10 87°; C8-C9-C10-O11 58°; C9-C10-O11-H21 42°; hydrogen bond O11-H···O1 1.99 Å | 0.00
2: O1-C2-C3-C4 -174°; C7-C8-C9-C10 99°; C8-C9-C10-O11 170°; C9-C10-O11-H21 -69° | 3.74

### O=Cc1ccccc1/N=C\c1ccsc1

1: O1-C2-C3-C4 -6°; C7-C8-N9-C10 80°; N9-C10-C11-C12 7° | 0.00
2: O1-C2-C3-C4 -5°; C7-C8-N9-C10 87°; N9-C10-C11-C12 -179° | 0.66
3: O1-C2-C3-C4 -172°; C7-C8-N9-C10 101°; N9-C10-C11-C12 -7° | 5.42

### O=Cc1ccccc1NC(=O)C/C=C\c1cocn1

1: O1-C2-C3-C4 -179°; C7-C8-N9-C10 -9°; C8-N9-C10-O11 0°; N9-C10-C12-C13 -105°; C10-C12-C13-C14 100°; hydrogen bond N9-H···O1 2.00 Å | 0.00
2: O1-C2-C3-C4 -180°; C7-C8-N9-C10 5°; C8-N9-C10-O11 -2°; N9-C10-C12-C13 -72°; C10-C12-C13-C14 106°; hydrogen bond N9-H···O1 1.91 Å | 2.99
3: O1-C2-C3-C4 179°; C7-C8-N9-C10 1°; C8-N9-C10-O11 3°; N9-C10-C12-C13 -49°; C10-C12-C13-C14 104°; hydrogen bond N9-H···O1 1.90 Å | 3.49
4: O1-C2-C3-C4 180°; C7-C8-N9-C10 -4°; C8-N9-C10-O11 4°; N9-C10-C12-C13 74°; C10-C12-C13-C14 93°; hydrogen bond N9-H···O1 1.85 Å | 4.38
5: O1-C2-C3-C4 180°; C7-C8-N9-C10 0°; C8-N9-C10-O11 2°; N9-C10-C12-C13 -152°; C10-C12-C13-C14 141°; hydrogen bond N9-H···O1 1.86 Å | 8.19